## Electron affinities of radicals, calculated (gas phase, 298.15 K, machine-learned potential, ±0.4 kcal/mol)

radical	anion	electron affinity (kcal/mol)
[CH2]C(=O)CON=O	[CH2-]C(=O)CON=O	53.0